Bonds broken and formed, computed (gas phase, 298.15 K, bond dissociation enthalpies in kJ/mol, machine-learned potential, ±2 kJ/mol)

CC(O)(C#N)CF + OO → O + CC(O)(C#N)C(O)F: ΔH -300 kJ/mol
  broken: H-C in CC(O)(C#N)CF 427, O-O in OO 210
  formed: H-O in O 496, C-O in CC(O)(C#N)C(O)F 441

CC(O)(C#N)CO + C → CC + N#CC(O)CO: ΔH 34 kJ/mol
  broken: C-C in CC(O)(C#N)CO 341, C-H in C 438
  formed: C-C in CC 377, C-H in N#CC(O)CO 368